Computed enthalpies of isomers (gas phase, 298.15 K)

C17H25NO5S (±1.4 kJ/mol):

isomer: relative enthalpy (kJ/mol)
- CCO[C@H]1CO[C@H]2O[C@H](C)CC[C@@H](NS(=O)(=O)c3ccccc3)[C@@H]21: 0.0
- CCO[C@H]1CO[C@H]2O[C@H](C)CC[C@H](NS(=O)(=O)c3ccccc3)[C@H]21: 8.2
- CCO[C@H]1CO[C@H]2O[C@@H](C)CC[C@H](NS(=O)(=O)c3ccccc3)[C@@H]21: 9.6
- CCO[C@H]1CO[C@H]2O[C@H](C)CC[C@@H](NS(=O)(=O)c3ccccc3)[C@H]21: 12.2

C15H18N2O2S (±1.3 kJ/mol):

- CO[C@H]1CC[C@](C#Cc2cncnc2)(OC2CC2)CS1: 0.0
- CO[C@H]1CC[C@@](C#Cc2cncnc2)(OC2CC2)CS1: 6.1

C4H5BF3NO4 (±1 kJ/mol):

- O=C(COC(F)(F)F)/N=C/B(O)O: 0.0
- O=C(COC(F)(F)F)/N=C\B(O)O: 6.2

C16H27ClOSi (±1.2 kJ/mol):

- C=C[C@]1([Si](C)(C)C)C[C@H]2[C@H]3CCOCC[C@H]3[C@@]2(Cl)C1: 0.0
- C=C[C@]1([Si](C)(C)C)C[C@H]2[C@H]3CCOCC[C@@H]3[C@@]2(Cl)C1: 4.9
- C=C[C@]1([Si](C)(C)C)C[C@H]2[C@@H]3CCOCC[C@@H]3[C@]2(Cl)C1: 83.1
- C=C[C@]1([Si](C)(C)C)C[C@H]2[C@H]3CCOCC[C@@H]3[C@]2(Cl)C1: 150.5

C13H12N4O (±3 kJ/mol):

- O=C(Nc1ccccc1)Nc1ncc2c(n1)CC2: 0.0
- CC(=O)c1ccc(/N=C/c2cncnn2)c(C)c1: 142.4
- C=Cc1cnnc(C=C)c1OCc1ccncn1: 270.0
- C=Cc1cncc(/C=C/c2cc(NO)cnn2)c1: 349.7

C6H12OSi (±0.8 kJ/mol):

- CC(=O)C/C=C/C[SiH3]: 0.0
- CC(=O)C/C=C\C[SiH3]: 0.2

C11H24BClFNO3Si (±1.2 kJ/mol):

- CC(C)(C)[C@]1(F)NCO[C@](Cl)(B(O)O)[C@H]1[Si](C)(C)C: 0.0
- CC(C)(C)[C@]1(F)NCO[C@](Cl)(B(O)O)[C@@H]1[Si](C)(C)C: 21.0
- CC(C)(C)[C@]1(F)NCO[C@@](Cl)(B(O)O)[C@@H]1[Si](C)(C)C: 29.9

C14H25F2NO (±1.2 kJ/mol):

- C[C@H]([C@@H]1CCCCCN1)[C@@H]1C[C@H](C(F)F)CCO1: 0.0
- C[C@H]([C@H]1CCCCCN1)[C@@H]1C[C@H](C(F)F)CCO1: 0.8
- C[C@H]([C@H]1CCCCCN1)[C@H]1C[C@H](C(F)F)CCO1: 13.1